# Conformers, computed (gas phase, atoms numbered as in the SMILES, hydrogens last, ±0.4 kJ/mol)

## CSCC(=O)N(C)CC#N

| conformer | shape | ΔE (kJ/mol) |
| --- | --- | --- |
| 1 | C1-S2-C3-C4 -59°; S2-C3-C4-O5 100°; C3-C4-N6-C7 13°; C4-N6-C8-C9 -89° | 0.0 |
| 2 | C1-S2-C3-C4 -61°; S2-C3-C4-O5 100°; C3-C4-N6-C7 -8°; C4-N6-C8-C9 107° | 1.2 |
| 3 | C1-S2-C3-C4 56°; S2-C3-C4-O5 -104°; C3-C4-N6-C7 173°; C4-N6-C8-C9 83° | 3.2 |
| 4 | C1-S2-C3-C4 55°; S2-C3-C4-O5 -106°; C3-C4-N6-C7 -175°; C4-N6-C8-C9 -100° | 6.1 |
| 5 | C1-S2-C3-C4 -176°; S2-C3-C4-O5 107°; C3-C4-N6-C7 -13°; C4-N6-C8-C9 99° | 9.5 |

## CSCC(=O)N(C)CC(C)C

| conformer | shape | ΔE (kJ/mol) |
| --- | --- | --- |
| 1 | C1-S2-C3-C4 66°; S2-C3-C4-O5 -99°; C3-C4-N6-C7 -7°; C4-N6-C8-C9 103°; N6-C8-C9-C10 -178° | 0.0 |
| 2 | C1-S2-C3-C4 56°; S2-C3-C4-O5 -103°; C3-C4-N6-C7 6°; C4-N6-C8-C9 78°; N6-C8-C9-C10 -180° | 2.8 |
| 3 | C1-S2-C3-C4 59°; S2-C3-C4-O5 -103°; C3-C4-N6-C7 -179°; C4-N6-C8-C9 105°; N6-C8-C9-C10 -61° | 2.8 |
| 4 | C1-S2-C3-C4 -61°; S2-C3-C4-O5 102°; C3-C4-N6-C7 6°; C4-N6-C8-C9 81°; N6-C8-C9-C10 60° | 4.4 |
| 5 | C1-S2-C3-C4 65°; S2-C3-C4-O5 -96°; C3-C4-N6-C7 6°; C4-N6-C8-C9 97°; N6-C8-C9-C10 -60° | 5.2 |